Enthalpies of homolysis (calculated, isolated molecules, 298.15 K, some bonds left out, machine-learned potential, ±0.4 kcal/mol)

**C=CCCCN=O**

bond: radicals formed | enthalpy of homolysis (kcal/mol)
- C-H: [CH]=CCCCN=O + hydrogen atom, [H] | 111.3
- C-H: C=[C]CCCN=O + hydrogen atom, [H] | 107.8
- C-C: vinyl radical, [CH]=C + [CH2]CCN=O | 100.5
- C-H: C=CC[CH]CN=O + hydrogen atom, [H] | 97.6
- C-H: C=C[CH]CCN=O + hydrogen atom, [H] | 85.7
- C-C: allyl radical, [CH2]C=C + [CH2]CN=O | 73.6
- C-H: C=CCC[CH]N=O + hydrogen atom, [H] | 70.0
- C-C: [CH2]CC=C + [CH2]N=O | 60.3
- C-N: [CH2]CCC=C + [N]=O | 40.2

**CC#CC(C)N=O**

- C-C: methyl radical, [CH3] + [C]#CC(C)N=O | 126.7
- C-C: [C]#CC + C[CH]N=O | 91.5
- C-H: [CH2]C#CC(C)N=O + hydrogen atom, [H] | 91.0
- C-H: CC#C[C](C)N=O + hydrogen atom, [H] | 65.7
- C-C: CC#C[CH]N=O + methyl radical, [CH3] | 57.8
- C-N: CC#C[CH]C + [N]=O | 27.3

**CC#CC(CC(=O)O)N=O**

- C-C: methyl radical, [CH3] + [C]#CC(CC(=O)O)N=O | 128.0
- O-H: CC#CC(CC([O])=O)N=O + hydrogen atom, [H] | 110.8
- C-O: CC#CC(C[C]=O)N=O + hydroxyl radical, [OH] | 110.1
- C-C: [C]#CC + O=N[CH]CC(=O)O | 92.9
- C-H: [CH2]C#CC(CC(=O)O)N=O + hydrogen atom, [H] | 91.3
- C-H: CC#C[C](CC(=O)O)N=O + hydrogen atom, [H] | 68.6
- C-C: CC#C[CH]N=O + [CH2]C(=O)O | 53.6
- C-N: CC#C[CH]CC(=O)O + [N]=O | 27.5